Distorted molecules: calculated positions (Å), displacements from the relaxed shape (Å), forces (eV/Å, ±0.009) and work on the way back, half of force times distance (eV); atoms in the order of the SMILES, hydrogens last

C#C[C@@H]1C[C@@H]1/C=C/[C@H]1CO1

20
positions, displacements, forces, work
C 3.00 1.78 -0.95 0.00 0.00 0.00 0.01 -0.01 0.00 0.00
C 2.65 1.15 0.02 0.00 0.00 0.00 -0.23 0.02 0.02 0.00
C 2.23 0.39 1.16 0.00 0.00 0.00 -0.54 -0.38 0.54 0.00
C 2.11 -1.11 1.06 0.00 0.00 0.00 -0.61 0.45 0.63 0.00
C 0.82 -0.28 1.25 -0.04 0.00 0.08 2.89 0.03 -5.79 0.29
C -0.03 -0.14 0.02 0.00 0.00 0.00 -0.05 -0.07 1.30 0.00
C -1.36 -0.09 0.11 0.00 0.00 0.00 -0.06 0.01 -0.15 0.00
C -2.24 0.05 -1.06 0.00 0.00 0.00 0.01 -0.01 -0.01 0.00
C -3.61 -0.47 -1.05 0.00 0.00 0.00 0.00 0.01 -0.02 0.00
O -3.37 0.93 -0.91 0.00 0.00 0.00 -0.02 0.01 -0.01 0.00
H 3.31 2.34 -1.80 0.00 0.00 0.00 0.00 -0.01 0.01 0.00
H 2.56 0.78 2.12 0.00 0.00 0.00 0.16 -0.02 -0.02 0.00
H 2.33 -1.54 0.09 0.00 0.00 0.00 -0.23 0.01 0.00 0.00
H 2.41 -1.70 1.91 0.00 0.00 0.00 0.17 0.01 -0.02 0.00
H 0.37 -0.29 2.14 0.00 0.00 0.00 -1.65 -0.02 3.35 0.00
H 0.44 -0.06 -0.96 0.00 0.00 0.00 0.17 -0.03 0.17 0.00
H -1.85 -0.14 1.08 0.00 0.00 0.00 0.00 0.00 -0.02 0.00
H -1.74 0.14 -2.02 0.00 0.00 0.00 -0.01 0.00 0.02 0.00
H -4.08 -0.76 -1.98 0.00 0.00 0.00 0.00 0.00 0.01 0.00
H -3.98 -0.96 -0.15 0.00 0.00 0.00 -0.01 -0.01 0.01 0.00

Sum of the work: 0.29 eV. Energy above the relaxed shape: 0.27 eV

CP(C)[C@@H](CO)C[SiH3]

23
positions, displacements, forces, work
C 0.10 -1.55 -2.01 0.00 0.00 0.00 -0.02 -0.01 0.01 0.00
P -0.78 -0.05 -1.42 0.00 0.00 0.00 0.00 -0.01 0.01 0.00
C 0.07 1.20 -2.46 0.00 0.00 0.00 -0.02 0.00 -0.04 0.00
C 0.08 0.25 0.20 0.00 0.00 0.00 0.02 -0.01 0.00 0.00
C -0.52 1.50 0.84 0.00 0.00 0.00 -0.03 -0.01 0.00 0.00
O -1.86 1.31 1.26 0.00 0.00 0.00 0.02 0.01 0.01 0.00
C -0.04 -0.97 1.12 0.00 0.00 0.00 -0.07 -0.01 0.00 0.00
Si 0.76 -0.77 2.81 0.00 0.00 0.00 -2.47 -0.88 0.32 0.00
H 1.18 -1.46 -1.87 0.00 0.00 0.00 0.02 0.00 0.00 0.00
H -0.12 -1.68 -3.07 0.00 0.00 0.00 0.00 0.00 -0.01 0.00
H -0.26 -2.43 -1.48 0.00 0.00 0.00 0.00 0.01 0.00 0.00
H 1.16 1.10 -2.40 0.00 0.00 0.00 0.01 0.00 0.00 0.00
H -0.22 2.20 -2.16 0.00 0.00 0.00 0.00 0.01 0.01 0.00
H -0.23 1.06 -3.50 0.00 0.00 0.00 0.01 0.00 0.03 0.00
H 1.14 0.45 -0.01 0.00 0.00 0.00 0.01 0.01 -0.01 0.00
H 0.03 1.77 1.75 0.00 0.00 0.00 0.00 0.00 0.01 0.00
H -0.44 2.35 0.16 0.00 0.00 0.00 0.01 0.01 0.00 0.00
H -2.36 1.00 0.49 0.00 0.00 0.00 -0.01 0.00 -0.01 0.00
H 0.44 -1.84 0.65 0.00 0.00 0.00 0.00 -0.01 -0.01 0.00
H -1.09 -1.24 1.27 0.00 0.00 0.00 0.01 0.00 -0.02 0.00
H 2.03 -0.32 2.66 -0.11 -0.04 0.01 2.59 0.92 -0.30 0.16
H 0.02 0.18 3.67 0.00 0.00 0.00 -0.03 -0.01 0.00 0.00
H 0.80 -2.09 3.49 0.00 0.00 0.00 -0.03 -0.02 0.01 0.00

Sum of the work: 0.16 eV. Energy above the relaxed shape: 0.15 eV